**Reaction enthalpies from bond strengths, calculated (isolated molecules, 298.15 K, bond dissociation enthalpies in kJ/mol, from a machine-learned potential, ±2 kJ/mol)**

C=CCCCN + OO → C=C(O)CCCN + O; broken C-H in C=CCCCN 449.2, O-O in OO 209.5; formed C-O in C=C(O)CCCN 469.4, H-O in O 496.4; ΔH 658.7 - 965.8 = -307.1 kJ/mol

COCC1=CC1C(F)F + Br → FC(F)Br + COCC1=CC1; broken C-C in COCC1=CC1C(F)F 402.8, Br-H in Br 364.7; formed C-Br in FC(F)Br 292.7, C-H in COCC1=CC1 415.3; ΔH 767.5 - 708.0 = 59.5 kJ/mol

O=CCCC(=O)C(=O)O + ClCl → Cl + O=CCC(Cl)C(=O)C(=O)O; broken H-C in O=CCCC(=O)C(=O)O 386.5, Cl-Cl in ClCl 242.0; formed H-Cl in Cl 431.1, C-Cl in O=CCC(Cl)C(=O)C(=O)O 301.1; ΔH 628.5 - 732.2 = -103.7 kJ/mol